Isomers (computed, gas phase, 298.15 K, from a machine-learned potential, ±1.1 kJ/mol)

C14H23NO3S:

isomer                                                  relative enthalpy (kJ/mol)
CC[C@@H]1OC[C@@H]2C[C@@H](C(=O)C[C@@H]3CCOC3)N[C@H]2S1  20.3
CC[C@@H]1OC[C@@H]2C[C@H](C(=O)C[C@@H]3CCOC3)N[C@H]2S1   18.6
CC[C@@H]1OC[C@H]2C[C@@H](C(=O)C[C@@H]3CCOC3)N[C@@H]2S1  4.7
CC[C@@H]1OC[C@H]2C[C@@H](C(=O)C[C@@H]3CCOC3)N[C@H]2S1   0.0

C11H25BrN2SSi:

isomer                                    relative enthalpy (kJ/mol)
CS[C@@H]1C[C@H](C)CN([Si](C)(C)CNCBr)C1   1.4
CS[C@@H]1C[C@@H](C)CN([Si](C)(C)CNCBr)C1  0.0

C5H12N2O3Si:

isomer                            relative enthalpy (kJ/mol)
C[Si](C)(C)/C(C[N+](=O)[O-])=N/O  1.6
C[Si](C)(C)/C(C[N+](=O)[O-])=N\O  0.0